**Conformers of NCc1cc(OC(=O)[C@@H]2CCCc3ocnc3C2)ccn1 (computed, gas phase, atoms numbered as in the SMILES, hydrogens last, from a machine-learned potential, ±0.004 eV)**

| conformer | shape | relative energy (eV) |
| --- | --- | --- |
| 1 | H22-N1-C2-C3 -62°; N1-C2-C3-C4 129°; C4-C5-O6-C7 -105°; C5-O6-C7-O8 8°; O6-C7-C9-C10 -179° | 0.000 |
| 2 | H22-N1-C2-C3 53°; N1-C2-C3-C4 129°; C4-C5-O6-C7 139°; C5-O6-C7-O8 0°; O6-C7-C9-C10 -158° | 0.024 |
| 3 | H22-N1-C2-C3 62°; N1-C2-C3-C4 -127°; C4-C5-O6-C7 133°; C5-O6-C7-O8 -1°; O6-C7-C9-C10 -131° | 0.035 |
| 4 | H22-N1-C2-C3 168°; N1-C2-C3-C4 131°; C4-C5-O6-C7 52°; C5-O6-C7-O8 6°; O6-C7-C9-C10 -158° | 0.047 |
| 5 | H22-N1-C2-C3 170°; N1-C2-C3-C4 127°; C4-C5-O6-C7 137°; C5-O6-C7-O8 -3°; O6-C7-C9-C10 70° | 0.073 |